Bond lengths and angles (computed, isolated molecules, atoms numbered as in the SMILES, hydrogens last)

C[C@@H](C/C=N/[C@H]1CCCC[C@@H]2C[C@@H]3CCN[C@]231)c1ncn[nH]1

bond     length (Å)
C1-C2    1.524
C2-C3    1.532
C3-C4    1.498
C4=N5    1.269
N5-C6    1.457
C6-C7    1.536
C7-C8    1.537
C8-C9    1.536
C9-C10   1.541
C10-C11  1.511
C11-C12  1.545
C12-C13  1.553
C13-C14  1.519
C14-C15  1.532
C15-N16  1.470
N16-C17  1.471
C2-C18   1.498
C18:N19  1.324
N19:C20  1.361
C20:N21  1.320
N21:N22  1.351
C17-C6   1.522
N22:C18  1.342
C17-C11  1.545
C17-C13  1.567

angle        value (degrees)
C1-C2-C3     110.2
C1-C2-C18    110.0
C3-C2-C18    111.7
C2-C3-C4     116.7
C3-C4-N5     124.0
C4-N5-C6     117.5
N5-C6-C7     109.1
N5-C6-C17    110.1
C7-C6-C17    111.3
C6-C7-C8     117.6
C7-C8-C9     115.4
C8-C9-C10    116.1
C9-C10-C11   111.9
C10-C11-C12  122.8

C[C@@H](C/C=N/[C@H]1CCCC[C@@H]2C[C@H]3CCN[C@@]231)c1ncn[nH]1

bond     length (Å)
C1-C2    1.530
C2-C3    1.533
C3-C4    1.498
C4=N5    1.266
N5-C6    1.453
C6-C7    1.531
C7-C8    1.525
C8-C9    1.525
C9-C10   1.528
C10-C11  1.517
C11-C12  1.546
C12-C13  1.546
C13-C14  1.525
C14-C15  1.525
C15-N16  1.471
N16-C17  1.465
C2-C18   1.499
C18:N19  1.329
N19:C20  1.357
C20:N21  1.320
N21:N22  1.353
C17-C6   1.527
N22:C18  1.344
C17-C11  1.565
C17-C13  1.558

angle        value (degrees)
C1-C2-C3     113.2
C1-C2-C18    112.2
C3-C2-C18    114.2
C2-C3-C4     118.0
C3-C4-N5     123.2
C4-N5-C6     118.5
N5-C6-C7     108.5
N5-C6-C17    107.6
C7-C6-C17    113.4
C6-C7-C8     114.6
C7-C8-C9     116.2
C8-C9-C10    114.2
C9-C10-C11   114.0
C10-C11-C12  116.1

C[C@@](C/C=N/O)(CC(F)(F)F)c1ccc(CN)cc1S(N)(=O)=O

bond     length (Å)
C1-C2    1.536
C2-C3    1.558
C3-C4    1.492
C4=N5    1.274
N5-O6    1.403
C2-C7    1.541
C7-C8    1.511
C8-F9    1.337
C8-F10   1.343
C8-F11   1.342
C2-C12   1.542
C12:C13  1.398
C13:C14  1.390
C14:C15  1.384
C15-C16  1.508
C16-N17  1.462
C15:C18  1.390
C18:C19  1.396
C19-S20  1.789
S20-N21  1.646
S20=O22  1.430
S20=O23  1.428
C19:C12  1.422

angle      value (degrees)
C1-C2-C3   106.5
C1-C2-C7   107.5
C1-C2-C12  112.0
C3-C2-C7   110.1
C3-C2-C12  106.3
C7-C2-C12  114.2
C2-C3-C4   114.5
C3-C4-N5   119.4
C4-N5-O6   110.6
C2-C7-C8   116.5
C7-C8-F9   113.8
C7-C8-F10  112.5
C7-C8-F11  110.2
F9-C8-F10  106.5

C[C@@](C/C=N\O)(CC(F)(F)F)c1ccc(CN)cc1S(N)(=O)=O

bond     length (Å)
C1-C2    1.537
C2-C3    1.556
C3-C4    1.494
C4=N5    1.277
N5-O6    1.407
C2-C7    1.541
C7-C8    1.511
C8-F9    1.337
C8-F10   1.337
C8-F11   1.346
C2-C12   1.547
C12:C13  1.398
C13:C14  1.389
C14:C15  1.383
C15-C16  1.507
C16-N17  1.460
C15:C18  1.390
C18:C19  1.394
C19-S20  1.785
S20-N21  1.635
S20=O22  1.432
S20=O23  1.429
C19:C12  1.422

angle      value (degrees)
C1-C2-C3   106.2
C1-C2-C7   107.6
C1-C2-C12  111.5
C3-C2-C7   106.3
C3-C2-C12  110.0
C7-C2-C12  114.7
C2-C3-C4   112.8
C3-C4-N5   128.0
C4-N5-O6   112.0
C2-C7-C8   116.8
C7-C8-F9   113.3
C7-C8-F10  110.4
C7-C8-F11  112.4
F9-C8-F10  107.5

C[C@@](C/C=N/O)(CC(N)=O)[C@@H]1CCCCN1

bond     length (Å)
C1-C2    1.532
C2-C3    1.543
C3-C4    1.491
C4=N5    1.274
N5-O6    1.408
C2-C7    1.545
C7-C8    1.513
C8-N9    1.356
C8=O10   1.221
C2-C11   1.549
C11-C12  1.531
C12-C13  1.527
C13-C14  1.525
C14-C15  1.526
C15-N16  1.462
N16-C11  1.464

angle       value (degrees)
C1-C2-C3    108.6
C1-C2-C7    106.2
C1-C2-C11   108.4
C3-C2-C7    108.5
C3-C2-C11   110.4
C7-C2-C11   114.5
C2-C3-C4    113.7
C3-C4-N5    119.4
C4-N5-O6    110.5
C2-C7-C8    116.1
C7-C8-N9    115.7
C7-C8-O10   122.9
N9-C8-O10   121.5
C2-C11-C12  114.7

C[C@@](C/C=N\O)(CC(N)=O)[C@@H]1CCCCN1

bond     length (Å)
C1-C2    1.536
C2-C3    1.554
C3-C4    1.499
C4=N5    1.279
N5-O6    1.411
C2-C7    1.549
C7-C8    1.517
C8-N9    1.357
C8=O10   1.222
C2-C11   1.551
C11-C12  1.530
C12-C13  1.526
C13-C14  1.521
C14-C15  1.516
C15-N16  1.464
N16-C11  1.468

angle       value (degrees)
C1-C2-C3    104.3
C1-C2-C7    106.3
C1-C2-C11   108.1
C3-C2-C7    112.0
C3-C2-C11   112.1
C7-C2-C11   113.5
C2-C3-C4    120.3
C3-C4-N5    127.2
C4-N5-O6    111.7
C2-C7-C8    117.8
C7-C8-N9    115.9
C7-C8-O10   121.2
N9-C8-O10   122.9
C2-C11-C12  113.9